Geometry, calculated (gas phase, Å, at the energy minimum):

20
C8H11Cl
H 2.5637 -0.4072 0.0088
C 0.7350 -1.9989 2.4924
C 1.8250 -1.5187 1.6046
H -0.2331 -1.5779 2.2478
H -2.3441 -0.0493 -0.9052
C 0.4317 -0.1126 0.0820
Cl 0.5613 -3.7855 2.3651
C 1.6729 -0.6871 0.5599
H 2.8155 -1.8857 1.8403
C 0.3873 0.7368 -0.9629
H 0.9562 -1.8030 3.5381
H -2.1391 1.3017 0.2006
H -0.4900 -0.3814 0.5811
H -2.9497 1.5496 -1.3488
C -2.1395 1.0207 -0.8534
H -1.6196 2.6538 -2.9578
H 0.2140 2.4129 -2.9966
H 1.3159 1.0002 -1.4594
C -0.7399 2.1847 -2.5412
C -0.8234 1.3470 -1.4954

Structure: C=C(C)/C=C/C=C\CCl